Isomers (computed, gas phase, 298.15 K)

**C12H20 (±0.9 kJ/mol)**

isomer: relative enthalpy (kJ/mol)
- C=C(C)[C@@H]1C[C@@H]1/C=C/C(C)(C)C: 0.2
- C=C(C)[C@@H]1C[C@@H]1/C=C\C(C)(C)C: 15.9
- C=C(C)[C@@H]1C[C@H]1/C=C/C(C)(C)C: 0.0
- C=C(C)[C@@H]1C[C@H]1/C=C\C(C)(C)C: 16.4

**C9H18N2O (±2 kJ/mol)**

- CC(C)(C)[C@@H]1CCN(N)C(=O)C1: 5.2
- CC(=O)NN1CC[C@@H](C(C)C)C1: 40.3
- OCC[C@@H]1CN[C@H]2NCCC[C@@H]12: 35.7
- CC(C)(C)N1CCN(C=O)CC1: 0.0
- NC[C@@H]1CC[C@@H]2COCC[C@]12N: 15.6

**C12H15Cl (±1 kJ/mol)**

- CC(C)c1cccc(/C=C/CCl)c1: 0.0
- CC(C)c1cccc(/C=C\CCl)c1: 3.0

**C16H21N3O (±1.3 kJ/mol)**

- C(#C[C@@]12CCCCN[C@H]1COCCN2)c1ccccn1: 0.0
- C(#C[C@@]12CCCCN[C@@H]1COCCN2)c1ccccn1: 8.5